Enthalpies of homolysis (calculated, isolated molecules, 298.15 K, from a machine-learned potential, ±0.5 kcal/mol)

C=Cc1ccnc(C=C)c1:

| bond | radicals formed | enthalpy of homolysis (kcal/mol) |
| --- | --- | --- |
| C-C | vinyl radical ([CH]=C) + C=Cc1c[c]ccn1 | 115.5 |
| C-C | C=Cc1c[c]ncc1 + vinyl radical ([CH]=C) | 112.6 |
| C-H | [CH]=Cc1ccnc(C=C)c1 + hydrogen atom ([H]) | 111.1 |
| C-H | C=[C]c1ccnc(C=C)c1 + hydrogen atom ([H]) | 103.7 |
| C-H | C=Cc1[c]cnc(C=C)c1 + hydrogen atom ([H]) | 113.2 |
| C-H | C=Cc1c[c]nc(C=C)c1 + hydrogen atom ([H]) | 106.9 |
| C-H | C=[C]c1cc(C=C)ccn1 + hydrogen atom ([H]) | 110.5 |
| C-H | [CH]=Cc1cc(C=C)ccn1 + hydrogen atom ([H]) | 111.3 |
| C-H | C=Cc1[c]c(C=C)ncc1 + hydrogen atom ([H]) | 112.5 |

C=Cc1ccnc(CC)c1:

| bond | radicals formed | enthalpy of homolysis (kcal/mol) |
| --- | --- | --- |
| C-C | vinyl radical ([CH]=C) + CCc1c[c]ccn1 | 115.3 |
| C-C | C=Cc1c[c]ncc1 + ethyl radical ([CH2]C) | 99.1 |
| C-C | [CH2]c1cc(C=C)ccn1 + methyl radical ([CH3]) | 78.9 |
| C-H | [CH]=Cc1ccnc(CC)c1 + hydrogen atom ([H]) | 111.1 |
| C-H | C=[C]c1ccnc(CC)c1 + hydrogen atom ([H]) | 103.7 |
| C-H | C=Cc1[c]cnc(CC)c1 + hydrogen atom ([H]) | 113.1 |
| C-H | C=Cc1c[c]nc(CC)c1 + hydrogen atom ([H]) | 107.0 |
| C-H | C=Cc1ccnc([CH]C)c1 + hydrogen atom ([H]) | 87.5 |
| C-H | [CH2]Cc1cc(C=C)ccn1 + hydrogen atom ([H]) | 101.9 |
| C-H | C=Cc1[c]c(CC)ncc1 + hydrogen atom ([H]) | 112.3 |